## Bond strengths, computed (gas phase, 298.15 K, some bonds left out, machine-learned potential, ±0.5 kcal/mol)

### CC(=O)Nc1ccc(C(C)(C)C)cn1

bond  radicals formed                                     bond dissociation enthalpy (kcal/mol)
C-C   C[C](C)c1ccc(NC(C)=O)nc1 + methyl radical, [CH3]    75.9
C-N   acetyl radical, C[C]=O + CC(C)(C)c1ccc([NH])nc1     86.4
C-C   methyl radical, [CH3] + CC(C)(C)c1ccc(N[C]=O)nc1    88.4
C-H   [CH2]C(=O)Nc1ccc(C(C)(C)C)cn1 + hydrogen atom, [H]  97.9
C-C   CC(=O)Nc1cc[c]cn1 + tert-butyl radical, C[C](C)C    100.0
C-H   [CH2]C(C)(C)c1ccc(NC(C)=O)nc1 + hydrogen atom, [H]  102.1
N-H   CC(=O)[N]c1ccc(C(C)(C)C)cn1 + hydrogen atom, [H]    103.3
C-H   CC(=O)Nc1ccc(C(C)(C)C)[c]n1 + hydrogen atom, [H]    106.2
C-N   CC([NH])=O + CC(C)(C)c1cc[c]nc1                     110.8
C-H   CC(=O)Nc1c[c]c(C(C)(C)C)cn1 + hydrogen atom, [H]    111.1
C-H   CC(=O)Nc1[c]cc(C(C)(C)C)cn1 + hydrogen atom, [H]    114.0

### C=C(C)C(C)CC

bond  radicals formed                          bond dissociation enthalpy (kcal/mol)
C-C   C=C(C)[CH]C + ethyl radical, [CH2]C      74.5
C-C   C=C(C)[CH]CC + methyl radical, [CH3]     76.1
C-H   C=C(C)[C](C)CC + hydrogen atom, [H]      85.6
C-H   [CH2]C(=C)C(C)CC + hydrogen atom, [H]    88.4
C-C   [CH2]C(C)C(=C)C + methyl radical, [CH3]  89.8
C-C   C=[C]C + C[CH]CC                         96.4
C-H   C=C(C)C(C)[CH]C + hydrogen atom, [H]     98.6
C-C   C=[C]C(C)CC + methyl radical, [CH3]      98.6
C-H   [CH2]CC(C)C(=C)C + hydrogen atom, [H]    101.2
C-H   [CH2]C(CC)C(=C)C + hydrogen atom, [H]    101.4
C-H   [CH]=C(C)C(C)CC + hydrogen atom, [H]     111.8

### O=C(O)C1CCN(F)C1

bond  radicals formed                           bond dissociation enthalpy (kcal/mol)
F-N   O=C(O)C1CC[N]C1 + fluorine atom, [F]      69.3
C-C   O=[C]O + FN1C[CH]CC1                      90.4
C-H   O=C(O)[C]1CCN(F)C1 + hydrogen atom, [H]   91.0
C-H   O=C(O)C1[CH]CN(F)C1 + hydrogen atom, [H]  98.8
C-O   O=[C]C1CCN(F)C1 + hydroxyl radical, [OH]  109.7
O-H   [O]C(=O)C1CCN(F)C1 + hydrogen atom, [H]   110.0

### C#Cc1cccc(S(=O)(=O)NCSC)c1

bond  radicals formed                                      bond dissociation enthalpy (kcal/mol)
C-S   C#Cc1cccc(S(=O)(=O)N[CH2])c1 + C[S]                  69.0
N-S   C#Cc1cccc([S](=O)=O)c1 + CSC[NH]                     74.3
C-S   C#Cc1cccc(S(=O)(=O)NC[S])c1 + methyl radical, [CH3]  75.7
C-N   C#Cc1cccc(S([NH])(=O)=O)c1 + [CH2]SC                 82.6
C-S   C#Cc1c[c]ccc1 + CSCN[S](=O)=O                        85.0
C-H   C#Cc1cccc(S(=O)(=O)N[CH]SC)c1 + hydrogen atom, [H]   91.5
C-H   C#Cc1cccc(S(=O)(=O)NCS[CH2])c1 + hydrogen atom, [H]  95.5
N-H   C#Cc1cccc(S(=O)(=O)[N]CSC)c1 + hydrogen atom, [H]    103.0
C-H   C#Cc1c[c]cc(S(=O)(=O)NCSC)c1 + hydrogen atom, [H]    113.4
C-H   C#Cc1[c]ccc(S(=O)(=O)NCSC)c1 + hydrogen atom, [H]    114.4
C-H   C#Cc1cc[c]c(S(=O)(=O)NCSC)c1 + hydrogen atom, [H]    114.6
C-H   C#Cc1[c]c(S(=O)(=O)NCSC)ccc1 + hydrogen atom, [H]    115.4
C-H   [C]#Cc1cccc(S(=O)(=O)NCSC)c1 + hydrogen atom, [H]    132.1
C-C   [C]#C + CSCNS(=O)(=O)c1c[c]ccc1                      139.6

### O=C(OCBr)c1cccc(CO)c1

bond  radicals formed                                    bond dissociation enthalpy (kcal/mol)
C-Br  [CH2]OC(=O)c1cccc(CO)c1 + bromine atom, [Br]       66.1
C-O   [CH2]c1cccc(C(=O)OCBr)c1 + hydroxyl radical, [OH]  79.9
C-H   O=C(OCBr)c1cccc([CH]O)c1 + hydrogen atom, [H]      83.0
C-O   [O]C(=O)c1cccc(CO)c1 + [CH2]Br                     85.0
C-O   O=[C]c1cccc(CO)c1 + [O]CBr                         95.1
C-H   O=C(O[CH]Br)c1cccc(CO)c1 + hydrogen atom, [H]      97.5
C-C   O=C(OCBr)c1c[c]ccc1 + [CH2]O                       97.9
O-H   [O]Cc1cccc(C(=O)OCBr)c1 + hydrogen atom, [H]       103.6
C-C   O=[C]OCBr + OCc1c[c]ccc1                           107.1
C-H   O=C(OCBr)c1c[c]cc(CO)c1 + hydrogen atom, [H]       113.0
C-H   O=C(OCBr)c1cc[c]c(CO)c1 + hydrogen atom, [H]       113.7
C-H   O=C(OCBr)c1[c]c(CO)ccc1 + hydrogen atom, [H]       114.0
C-H   O=C(OCBr)c1[c]ccc(CO)c1 + hydrogen atom, [H]       114.3

### Cc1ccc(C(C)C)nn1

bond  radicals formed                            bond dissociation enthalpy (kcal/mol)
C-C   C[CH]c1ccc(C)nn1 + methyl radical, [CH3]   77.6
C-H   C[C](C)c1ccc(C)nn1 + hydrogen atom, [H]    86.8
C-H   [CH2]c1ccc(C(C)C)nn1 + hydrogen atom, [H]  91.7
C-C   Cc1cc[c]nn1 + isopropyl radical, C[CH]C    99.2
C-C   methyl radical, [CH3] + CC(C)c1cc[c]nn1    101.6
C-H   [CH2]C(C)c1ccc(C)nn1 + hydrogen atom, [H]  101.7
C-H   Cc1c[c]c(C(C)C)nn1 + hydrogen atom, [H]    110.2
C-H   Cc1[c]cc(C(C)C)nn1 + hydrogen atom, [H]    110.3

### C#CCC(N)C(=O)OC

bond  radicals formed                           bond dissociation enthalpy (kcal/mol)
C-C   C#C[CH2] + COC(=O)[CH]N                   60.2
C-H   C#CC[C](N)C(=O)OC + hydrogen atom, [H]    79.8
C-N   C#CC[CH]C(=O)OC + amino radical, [NH2]    81.9
C-C   C#CC[CH]N + CO[C]=O                       86.5
C-O   C#CCC(N)C([O])=O + methyl radical, [CH3]  87.5
C-H   C#C[CH]C(N)C(=O)OC + hydrogen atom, [H]   91.6
C-H   C#CCC(N)C(=O)O[CH2] + hydrogen atom, [H]  99.7
C-O   C#CCC(N)[C]=O + methoxy radical, C[O]     99.8
N-H   C#CCC([NH])C(=O)OC + hydrogen atom, [H]   102.2
C-C   [C]#C + [CH2]C(N)C(=O)OC                  126.0
C-H   [C]#CCC(N)C(=O)OC + hydrogen atom, [H]    133.3

### CN(C)CC(=O)OCC(=O)O

bond  radicals formed                               bond dissociation enthalpy (kcal/mol)
C-N   C[N]C + [CH2]C(=O)OCC(=O)O                    74.6
C-N   methyl radical, [CH3] + C[N]CC(=O)OCC(=O)O    80.1
C-H   CN(C)[CH]C(=O)OCC(=O)O + hydrogen atom, [H]   81.1
C-C   [CH2]N(C)C + O=[C]OCC(=O)O                    85.7
C-C   [CH2]OC(=O)CN(C)C + O=[C]O                    90.0
C-H   [CH2]N(C)CC(=O)OCC(=O)O + hydrogen atom, [H]  93.0
C-H   CN(C)CC(=O)O[CH]C(=O)O + hydrogen atom, [H]   94.6
C-O   CN(C)C[C]=O + [O]CC(=O)O                      99.0
C-O   CN(C)CC(=O)OC[C]=O + hydroxyl radical, [OH]   109.3
O-H   CN(C)CC(=O)OCC([O])=O + hydrogen atom, [H]    111.4